**Conformers (computed, isolated molecules, atoms numbered as in the SMILES, hydrogens last, ±0.4 kJ/mol)**

CP(C)CC(O)(O)CC#N:

conformer: shape | energy above the lowest (kJ/mol)
1: C1-P2-C4-C5 94°; P2-C4-C5-O6 58°; C4-C5-O6-H19 -47°; C4-C5-O7-H20 170°; C4-C5-C8-C9 59° | 0.0
2: C1-P2-C4-C5 -163°; P2-C4-C5-O6 -65°; C4-C5-O6-H19 164°; C4-C5-O7-H20 -43°; C4-C5-C8-C9 -57° | 0.2
3: C1-P2-C4-C5 -171°; P2-C4-C5-O6 -179°; C4-C5-O6-H19 63°; C4-C5-O7-H20 179°; C4-C5-C8-C9 -171° | 4.0
4: C1-P2-C4-C5 168°; P2-C4-C5-O6 -180°; C4-C5-O6-H19 -48°; C4-C5-O7-H20 171°; C4-C5-C8-C9 -55° | 6.9

O=CC/C=N/CCO:

1: O1-C2-C3-C4 -1°; C2-C3-C4-N5 -125°; C4-N5-C6-C7 -132°; N5-C6-C7-O8 -59°; C6-C7-O8-H17 47° | 0.0
2: O1-C2-C3-C4 -111°; C2-C3-C4-N5 -104°; C4-N5-C6-C7 130°; N5-C6-C7-O8 59°; C6-C7-O8-H17 -47° | 2.8
3: O1-C2-C3-C4 110°; C2-C3-C4-N5 105°; C4-N5-C6-C7 132°; N5-C6-C7-O8 59°; C6-C7-O8-H17 -47° | 2.8
4: O1-C2-C3-C4 -129°; C2-C3-C4-N5 11°; C4-N5-C6-C7 109°; N5-C6-C7-O8 -69°; C6-C7-O8-H17 173° | 6.4
5: O1-C2-C3-C4 123°; C2-C3-C4-N5 89°; C4-N5-C6-C7 105°; N5-C6-C7-O8 -68°; C6-C7-O8-H17 174° | 7.1

17
O=CC/C=N/CCO conformer 1, 0.0 kJ/mol
O 2.203 0.433 -2.280
C 1.222 1.064 -2.585
C 0.117 1.422 -1.626
C 0.346 0.894 -0.248
N -0.523 0.173 0.326
C -0.223 -0.311 1.665
C -0.522 -1.798 1.712
O -1.872 -2.056 1.388
H 1.084 1.425 -3.619
H -0.831 1.049 -2.017
H 0.043 2.515 -1.613
H 1.293 1.154 0.235
H -0.891 0.199 2.361
H 0.815 -0.115 1.955
H 0.152 -2.325 1.029
H -0.356 -2.181 2.718
H -2.057 -1.541 0.597

17
O=CC/C=N/CCO conformer 2, 2.8 kJ/mol
O -3.181 0.273 -2.606
C -2.685 -0.047 -1.555
C -1.856 0.880 -0.695
C -0.427 0.424 -0.709
N 0.082 -0.193 0.273
C 1.470 -0.613 0.160
C 2.209 -0.170 1.409
O 1.633 -0.730 2.570
H -2.796 -1.074 -1.165
H -2.222 0.835 0.330
H -1.947 1.889 -1.093
H 0.143 0.620 -1.624
H 1.955 -0.213 -0.738
H 1.485 -1.703 0.117
H 3.243 -0.510 1.371
H 2.211 0.923 1.462
H 0.684 -0.591 2.494

17
O=CC/C=N/CCO conformer 3, 2.8 kJ/mol
O -0.184 -2.780 -2.742
C 0.397 -2.049 -1.980
C 0.441 -0.543 -2.118
C -0.371 0.074 -1.019
N 0.178 0.630 -0.020
C -0.689 1.158 1.022
C -0.172 0.671 2.363
O 1.156 1.096 2.584
H 0.925 -2.452 -1.098
H 0.042 -0.274 -3.095
H 1.472 -0.206 -2.016
H -1.460 -0.006 -1.107
H -1.736 0.866 0.882
H -0.615 2.246 0.996
H -0.777 1.083 3.169
H -0.245 -0.421 2.405
H 1.638 0.907 1.773

17
O=CC/C=N/CCO conformer 4, 6.4 kJ/mol
O 1.269 -3.544 -0.232
C 0.857 -2.547 0.310
C -0.600 -2.166 0.353
C -0.830 -0.756 -0.096
N 0.096 -0.089 -0.646
C -0.207 1.279 -1.016
C 0.532 2.234 -0.108
O -0.047 2.123 1.185
H 1.541 -1.861 0.833
H -1.174 -2.864 -0.256
H -0.951 -2.269 1.385
H -1.827 -0.334 0.068
H -1.281 1.495 -0.958
H 0.129 1.440 -2.041
H 1.591 1.967 -0.087
H 0.428 3.252 -0.493
H 0.475 2.641 1.798

O=CC/C=N\CCO:

1: O1-C2-C3-C4 -15°; C2-C3-C4-N5 113°; C4-N5-C6-C7 -94°; N5-C6-C7-O8 70°; C6-C7-O8-H17 -74°; hydrogen bond O8-H···O1 2.21 Å | 0.0
2: O1-C2-C3-C4 -2°; C2-C3-C4-N5 -175°; C4-N5-C6-C7 -170°; N5-C6-C7-O8 -56°; C6-C7-O8-H17 51°; hydrogen bond O8-H···N5 2.28 Å | 3.4
3: O1-C2-C3-C4 -116°; C2-C3-C4-N5 86°; C4-N5-C6-C7 -157°; N5-C6-C7-O8 -57°; C6-C7-O8-H17 49°; hydrogen bond O8-H···N5 2.28 Å | 5.2
4: O1-C2-C3-C4 -114°; C2-C3-C4-N5 -97°; C4-N5-C6-C7 172°; N5-C6-C7-O8 56°; C6-C7-O8-H17 -52°; hydrogen bond O8-H···N5 2.29 Å | 6.4
5: O1-C2-C3-C4 113°; C2-C3-C4-N5 95°; C4-N5-C6-C7 178°; N5-C6-C7-O8 57°; C6-C7-O8-H17 -53° | 6.8

17
O=CC/C=N\CCO conformer 1, 0.0 kJ/mol
O -1.176 -1.012 -2.004
C -0.109 -0.503 -2.251
C 0.499 0.613 -1.439
C -0.516 1.248 -0.526
N -0.583 1.244 0.742
C 0.396 0.527 1.536
C -0.136 -0.861 1.858
O -0.191 -1.685 0.710
H 0.493 -0.854 -3.105
H 0.894 1.356 -2.137
H 1.350 0.186 -0.909
H -1.319 1.770 -1.043
H 0.531 1.077 2.467
H 1.373 0.427 1.055
H -1.117 -0.774 2.330
H 0.540 -1.351 2.556
H -0.929 -1.406 0.158

17
O=CC/C=N\CCO conformer 2, 3.4 kJ/mol
O 1.527 2.589 2.319
C 1.859 1.444 2.142
C 1.219 0.515 1.143
C 0.061 1.119 0.398
N -0.694 0.509 -0.421
C -0.445 -0.902 -0.691
C -1.309 -1.314 -1.867
O -2.668 -1.042 -1.607
H 2.684 1.003 2.727
H 0.915 -0.394 1.672
H 2.001 0.188 0.450
H -0.141 2.168 0.588
H -0.728 -1.493 0.186
H 0.610 -1.097 -0.909
H -1.223 -2.384 -2.047
H -0.970 -0.785 -2.764
H -2.697 -0.124 -1.318

17
O=CC/C=N\CCO conformer 3, 5.2 kJ/mol
O 2.535 -1.453 -0.186
C 1.725 -1.699 0.672
C 0.259 -1.936 0.400
C -0.569 -0.849 1.054
N -0.850 0.286 0.562
C -0.355 0.647 -0.763
C -0.331 2.161 -0.847
O -1.607 2.703 -0.587
H 2.027 -1.744 1.733
H -0.019 -2.896 0.838
H 0.102 -1.970 -0.676
H -0.949 -1.057 2.051
H 0.636 0.239 -0.976
H -1.060 0.263 -1.505
H 0.410 2.550 -0.141
H -0.045 2.477 -1.849
H -1.910 2.277 0.221

17
O=CC/C=N\CCO conformer 4, 6.4 kJ/mol
O 0.016 0.701 3.800
C 0.233 0.651 2.617
C -0.823 0.867 1.556
C -1.046 -0.423 0.802
N -0.533 -0.769 -0.305
C 0.372 0.137 -1.006
C 0.976 -0.624 -2.170
O -0.036 -1.136 -3.009
H 1.243 0.415 2.238
H -1.741 1.178 2.051
H -0.486 1.651 0.878
H -1.706 -1.141 1.282
H -0.195 0.989 -1.390
H 1.164 0.514 -0.353
H 1.592 0.036 -2.778
H 1.609 -1.430 -1.786
H -0.636 -1.616 -2.428

NC(=O)CBCc1ccccc1:

1: H13-N1-C2-O3 -8°; N1-C2-C4-B5 100°; C2-C4-B5-C6 23°; C4-B5-C6-C7 96°; B5-C6-C7-C8 91° | 0.0
2: H13-N1-C2-O3 167°; N1-C2-C4-B5 83°; C2-C4-B5-C6 -134°; C4-B5-C6-C7 82°; B5-C6-C7-C8 75° | 0.4
3: H13-N1-C2-O3 -10°; N1-C2-C4-B5 74°; C2-C4-B5-C6 -103°; C4-B5-C6-C7 13°; B5-C6-C7-C8 -76° | 3.4
4: H13-N1-C2-O3 -11°; N1-C2-C4-B5 -58°; C2-C4-B5-C6 -117°; C4-B5-C6-C7 92°; B5-C6-C7-C8 -82° | 4.6
5: H13-N1-C2-O3 168°; N1-C2-C4-B5 -103°; C2-C4-B5-C6 -175°; C4-B5-C6-C7 -4°; B5-C6-C7-C8 -91° | 7.6

NCCOc1cccc(CO)c1:

1: H13-N1-C2-C3 -61°; N1-C2-C3-O4 -62°; C2-C3-O4-C5 176°; C3-O4-C5-C6 -177°; C8-C9-C10-O11 -134° | 0.0
2: H13-N1-C2-C3 180°; N1-C2-C3-O4 65°; C2-C3-O4-C5 -175°; C3-O4-C5-C6 -4°; C8-C9-C10-O11 49° | 0.7
3: H13-N1-C2-C3 179°; N1-C2-C3-O4 -65°; C2-C3-O4-C5 177°; C3-O4-C5-C6 -180°; C8-C9-C10-O11 36° | 1.3
4: H13-N1-C2-C3 62°; N1-C2-C3-O4 61°; C2-C3-O4-C5 -179°; C3-O4-C5-C6 -1°; C8-C9-C10-O11 -48° | 1.4
5: H13-N1-C2-C3 62°; N1-C2-C3-O4 62°; C2-C3-O4-C5 -177°; C3-O4-C5-C6 -2°; C8-C9-C10-O11 29° | 6.1

C=C(C)COC(=O)CSC:

1: C1-C2-C4-O5 -122°; C2-C4-O5-C6 -171°; C4-O5-C6-O7 -3°; O5-C6-C8-S9 -90°; C6-C8-S9-C10 -70° | 0.0
2: C1-C2-C4-O5 125°; C2-C4-O5-C6 177°; C4-O5-C6-O7 -2°; O5-C6-C8-S9 -91°; C6-C8-S9-C10 -70° | 1.0
3: C1-C2-C4-O5 1°; C2-C4-O5-C6 -178°; C4-O5-C6-O7 -3°; O5-C6-C8-S9 -92°; C6-C8-S9-C10 -71° | 1.8
4: C1-C2-C4-O5 1°; C2-C4-O5-C6 -176°; C4-O5-C6-O7 3°; O5-C6-C8-S9 95°; C6-C8-S9-C10 70° | 1.9